## Computed vibrations (gas phase, harmonic)

### CCO[C@@H]1C[C@](Cl)(/C=N/O)CC[C@H]1NC(C)=O, C11H19ClN2O3

Frequencies (harmonic, cm-1): 26, 37, 48, 55, 68, 72, 83, 102, 128, 150, 182, 194, 235, 254, 258, 275, 293, 331, 336, 386, 398, 412, 422, 445, 484, 489, 494, 534, 560, 614, 630, 681, 742, 808, 825, 868, 909, 917, 949, 957, 965, 983, 1011, 1027, 1056, 1060, 1085, 1110, 1128, 1135, 1152, 1166, 1179, 1190, 1196, 1232, 1263, 1277, 1285, 1298, 1313, 1330, 1338, 1356, 1381, 1389, 1401, 1404, 1413, 1422, 1441, 1447, 1476, 1481, 1489, 1493, 1494, 1505, 1508, 1534, 1537, 1697, 1745, 2988, 2997, 3015, 3029, 3044, 3050, 3057, 3058, 3059, 3095, 3123, 3130, 3130, 3130, 3135, 3142, 3148, 3622, 3840
Zero-point energy: 794.5 kJ/mol
Entropy at 298.15 K (vibrations below 60 cm^-1 counted as 60): 595.4 J/(mol K)
Rotational constants (GHz): 0.533, 0.247, 0.201

### CCO[C@@H]1C[C@@](Cl)(CCO)N[C@@](F)(Cl)[C@H]1F, C9H15Cl2F2NO2

Frequencies (harmonic, cm-1): 36, 46, 63, 68, 85, 98, 132, 159, 182, 198, 223, 241, 255, 270, 277, 282, 319, 327, 371, 388, 404, 433, 441, 492, 505, 528, 543, 591, 629, 661, 712, 824, 868, 891, 898, 944, 975, 1011, 1035, 1067, 1072, 1094, 1110, 1132, 1147, 1153, 1172, 1188, 1191, 1214, 1249, 1274, 1282, 1292, 1311, 1317, 1334, 1349, 1375, 1393, 1402, 1412, 1418, 1448, 1457, 1462, 1472, 1493, 1508, 1525, 1534, 1538, 3004, 3011, 3036, 3045, 3051, 3056, 3061, 3088, 3089, 3112, 3132, 3136, 3136, 3560, 3858
Zero-point energy: 647.0 kJ/mol
Entropy at 298.15 K (vibrations below 60 cm^-1 counted as 60): 561.0 J/(mol K)
Rotational constants (GHz): 0.544, 0.341, 0.249

### CCO[C@@H]1C[C@](Cl)(CCO)N[C@@](F)(Cl)[C@@H]1F, C9H15Cl2F2NO2

Frequencies (harmonic, cm-1): 44, 52, 60, 83, 88, 107, 134, 172, 178, 211, 240, 243, 248, 282, 292, 308, 330, 336, 352, 377, 404, 444, 458, 482, 532, 547, 557, 650, 690, 729, 824, 842, 861, 894, 899, 935, 944, 985, 1000, 1037, 1065, 1075, 1101, 1128, 1141, 1154, 1176, 1186, 1190, 1210, 1221, 1251, 1306, 1312, 1323, 1338, 1344, 1372, 1384, 1398, 1400, 1404, 1419, 1425, 1455, 1465, 1484, 1492, 1509, 1514, 1532, 1534, 3000, 3033, 3034, 3037, 3046, 3052, 3068, 3096, 3127, 3132, 3133, 3134, 3139, 3523, 3837
Zero-point energy: 649.3 kJ/mol
Entropy at 298.15 K (vibrations below 60 cm^-1 counted as 60): 554.1 J/(mol K)
Rotational constants (GHz): 0.547, 0.311, 0.265

### CCO[C@@H]1C[C@@H](Cl)[C@](O)(SC)C[C@@H]1B(O)O, C9H18BClO4S

Frequencies (harmonic, cm-1): 22, 41, 54, 73, 76, 97, 114, 154, 164, 191, 199, 211, 234, 249, 256, 296, 312, 316, 356, 381, 401, 423, 448, 456, 484, 559, 585, 602, 662, 691, 711, 742, 773, 784, 799, 853, 870, 896, 921, 930, 954, 976, 991, 1013, 1022, 1039, 1082, 1090, 1101, 1123, 1127, 1135, 1139, 1203, 1218, 1227, 1248, 1288, 1321, 1325, 1336, 1353, 1358, 1366, 1387, 1391, 1394, 1409, 1416, 1425, 1454, 1474, 1484, 1488, 1498, 1500, 1502, 1521, 3019, 3044, 3046, 3052, 3057, 3064, 3068, 3099, 3106, 3115, 3120, 3124, 3132, 3146, 3150, 3697, 3774, 3852
Zero-point energy: 738.3 kJ/mol
Entropy at 298.15 K (vibrations below 60 cm^-1 counted as 60): 573.0 J/(mol K)
Rotational constants (GHz): 0.545, 0.317, 0.233